Conformers (calculated, gas phase, atoms numbered as in the SMILES, hydrogens last, from a machine-learned potential, ±0.4 kJ/mol)

C=C[C@H](OC(=O)CCC)C1CCC1

| conformer | shape | energy above the lowest (kJ/mol) |
| --- | --- | --- |
| 1 | C1-C2-C3-O4 -127°; C2-C3-O4-C5 139°; C3-O4-C5-O6 0°; O4-C5-C7-C8 -154°; C5-C7-C8-C9 68° | 0.0 |
| 2 | C1-C2-C3-O4 0°; C2-C3-O4-C5 139°; C3-O4-C5-O6 0°; O4-C5-C7-C8 -158°; C5-C7-C8-C9 68° | 0.4 |
| 3 | C1-C2-C3-O4 -128°; C2-C3-O4-C5 142°; C3-O4-C5-O6 -1°; O4-C5-C7-C8 169°; C5-C7-C8-C9 -70° | 0.9 |
| 4 | C1-C2-C3-O4 1°; C2-C3-O4-C5 136°; C3-O4-C5-O6 0°; O4-C5-C7-C8 164°; C5-C7-C8-C9 -68° | 1.4 |
| 5 | C1-C2-C3-O4 -127°; C2-C3-O4-C5 141°; C3-O4-C5-O6 -1°; O4-C5-C7-C8 -179°; C5-C7-C8-C9 -180° | 1.5 |

C=CCC(=O)C[C@H](O)NC(C)=O

| conformer | shape | energy above the lowest (kJ/mol) |
| --- | --- | --- |
| 1 | C1-C2-C3-C4 -124°; C2-C3-C4-O5 -130°; C3-C4-C6-C7 -121°; C4-C6-C7-O8 62°; C6-C7-O8-H21 176°; hydrogen bond O8-H···O12 2.15 Å; hydrogen bond N9-H···O5 2.08 Å | 0.0 |
| 2 | C1-C2-C3-C4 -127°; C2-C3-C4-O5 -12°; C3-C4-C6-C7 149°; C4-C6-C7-O8 178°; C6-C7-O8-H21 -176°; hydrogen bond O8-H···O12 1.95 Å; hydrogen bond N9-H···O5 2.07 Å | 4.8 |

CC(C)C[C@](N)(O)Cc1ccccc1

| conformer | shape | energy above the lowest (kJ/mol) |
| --- | --- | --- |
| 1 | C1-C2-C4-C5 -172°; C2-C4-C5-N6 50°; C4-C5-N6-H24 175°; C4-C5-O7-H26 -174°; C4-C5-C8-C9 176° | 0.0 |
| 2 | C1-C2-C4-C5 163°; C2-C4-C5-N6 179°; C4-C5-N6-H24 -46°; C4-C5-O7-H26 161°; C4-C5-C8-C9 -64° | 4.1 |
| 3 | C1-C2-C4-C5 142°; C2-C4-C5-N6 56°; C4-C5-N6-H24 -178°; C4-C5-O7-H26 -63°; C4-C5-C8-C9 64° | 5.3 |
| 4 | C1-C2-C4-C5 174°; C2-C4-C5-N6 -174°; C4-C5-N6-H24 48°; C4-C5-O7-H26 80°; C4-C5-C8-C9 -169° | 5.8 |
| 5 | C1-C2-C4-C5 162°; C2-C4-C5-N6 66°; C4-C5-N6-H24 43°; C4-C5-O7-H26 87°; C4-C5-C8-C9 -173° | 7.0 |

FC(F)[C@H]1NCC[C@H]1C(F)(F)F

| conformer | shape | energy above the lowest (kJ/mol) |
| --- | --- | --- |
| 1 | F1-C2-C4-N5 -55°; C7-C8-C9-F10 55° | 0.0 |
| 2 | F1-C2-C4-N5 -52°; C7-C8-C9-F10 -68° | 8.1 |
| 3 | F1-C2-C4-N5 64°; C7-C8-C9-F10 179° | 12.6 |
| 4 | F1-C2-C4-N5 173°; C7-C8-C9-F10 58° | 21.7 |

FC(F)[C@H]1NCC[C@@H]1C(F)(F)F

| conformer | shape | energy above the lowest (kJ/mol) |
| --- | --- | --- |
| 1 | F1-C2-C4-N5 -178°; C7-C8-C9-F10 64° | 0.0 |
| 2 | F1-C2-C4-N5 -62°; C7-C8-C9-F10 66° | 3.0 |
| 3 | F1-C2-C4-N5 179°; C7-C8-C9-F10 -54° | 13.9 |

C/N=C(\CN)Cc1cccs1

| conformer | shape | energy above the lowest (kJ/mol) |
| --- | --- | --- |
| 1 | N2-C3-C4-N5 77°; C3-C4-N5-H17 63°; N2-C3-C6-C7 -120°; C3-C6-C7-C8 68° | 0.0 |
| 2 | N2-C3-C4-N5 74°; C3-C4-N5-H17 180°; N2-C3-C6-C7 -119°; C3-C6-C7-C8 -106° | 0.1 |
| 3 | N2-C3-C4-N5 -106°; C3-C4-N5-H17 69°; N2-C3-C6-C7 -114°; C3-C6-C7-C8 -117° | 0.3 |
| 4 | N2-C3-C4-N5 -122°; C3-C4-N5-H17 73°; N2-C3-C6-C7 -119°; C3-C6-C7-C8 -110° | 0.7 |
| 5 | N2-C3-C4-N5 -76°; C3-C4-N5-H17 -62°; N2-C3-C6-C7 -117°; C3-C6-C7-C8 -118° | 1.9 |